## Bonds broken and formed, calculated (gas phase, 298.15 K, bond dissociation enthalpies in kJ/mol, ±2 kJ/mol)

CNC1CCCC1N + Br -> CNBr + NC1CCCC1: ΔH 94 kJ/mol
  broken: N-C in CNC1CCCC1N 343, Br-H in Br 365
  formed: N-Br in CNBr 207, C-H in NC1CCCC1 407

C=Cc1nccc([N+](=O)[O-])n1 + Cl -> O=[N+]([O-])c1ccnc(Cl)n1 + C=C: ΔH 69 kJ/mol
  broken: C-C in C=Cc1nccc([N+](=O)[O-])n1 491, Cl-H in Cl 431
  formed: C-Cl in O=[N+]([O-])c1ccnc(Cl)n1 391, C-H in C=C 462